# Computed conformers (gas phase, atoms numbered as in the SMILES, hydrogens last, from a machine-learned potential, ±0.4 kJ/mol)

## NC/C=C/c1ccc(C(F)(F)F)cc1

conformer	shape	ΔE (kJ/mol)
1	H15-N1-C2-C3 -66°; N1-C2-C3-C4 125°; C3-C4-C5-C6 168°; C7-C8-C9-F10 80°	0.00
2	H15-N1-C2-C3 -173°; N1-C2-C3-C4 7°; C3-C4-C5-C6 17°; C7-C8-C9-F10 -145°	0.55
3	H15-N1-C2-C3 60°; N1-C2-C3-C4 0°; C3-C4-C5-C6 -15°; C7-C8-C9-F10 20°	0.78
4	H15-N1-C2-C3 52°; N1-C2-C3-C4 -117°; C3-C4-C5-C6 14°; C7-C8-C9-F10 -22°	0.80
5	H15-N1-C2-C3 -58°; N1-C2-C3-C4 -122°; C3-C4-C5-C6 16°; C7-C8-C9-F10 96°	7.09

## NC/C=C\c1cccs1

conformer	shape	ΔE (kJ/mol)
1	H10-N1-C2-C3 -65°; N1-C2-C3-C4 149°; C3-C4-C5-C6 29°	0.00
2	H10-N1-C2-C3 -51°; N1-C2-C3-C4 -88°; C3-C4-C5-C6 31°	0.67
3	H10-N1-C2-C3 62°; N1-C2-C3-C4 139°; C3-C4-C5-C6 33°	0.90
4	H10-N1-C2-C3 62°; N1-C2-C3-C4 -105°; C3-C4-C5-C6 32°	3.10